# Conformers of CC(=O)OCC(=O)NCCO, computed (isolated molecules, atoms numbered as in the SMILES, hydrogens last, ±0.4 kJ/mol)

| conformer | shape | relative energy (kJ/mol) |
| --- | --- | --- |
| 1 | C1-C2-O4-C5 175°; C2-O4-C5-C6 -60°; O4-C5-C6-O7 -43°; C5-C6-N8-C9 -166°; C6-N8-C9-C10 70°; hydrogen bond O11-H···O3 2.08 Å | 0.00 |
| 2 | C1-C2-O4-C5 174°; C2-O4-C5-C6 88°; O4-C5-C6-O7 115°; C5-C6-N8-C9 175°; C6-N8-C9-C10 66°; hydrogen bond N8-H···O3 2.03 Å; hydrogen bond O11-H···O7 1.87 Å | 2.96 |
| 3 | C1-C2-O4-C5 -176°; C2-O4-C5-C6 73°; O4-C5-C6-O7 -161°; C5-C6-N8-C9 -164°; C6-N8-C9-C10 111° | 8.43 |
| 4 | C1-C2-O4-C5 -180°; C2-O4-C5-C6 -95°; O4-C5-C6-O7 178°; C5-C6-N8-C9 -174°; C6-N8-C9-C10 96° | 8.54 |
| 5 | C1-C2-O4-C5 175°; C2-O4-C5-C6 89°; O4-C5-C6-O7 124°; C5-C6-N8-C9 178°; C6-N8-C9-C10 -130°; hydrogen bond N8-H···O3 2.07 Å | 11.65 |